Vibrations (computed, gas phase, harmonic)

OCCCCCCC(F)(F)F, C7H13F3O:

Harmonic vibrations (cm^-1): 29, 41, 64, 90, 109, 149, 156, 177, 223, 262, 325, 366, 375, 456, 512, 544, 570, 666, 739, 760, 825, 855, 905, 922, 998, 1050, 1054, 1074, 1090, 1096, 1127, 1153, 1184, 1226, 1241, 1268, 1280, 1296, 1310, 1337, 1339, 1344, 1354, 1395, 1420, 1432, 1457, 1482, 1486, 1494, 1507, 1520, 1528, 3001, 3011, 3020, 3028, 3046, 3046, 3049, 3066, 3071, 3089, 3096, 3122, 3862
Zero-point energy: 527 kJ/mol
Entropy at 298.15 K (vibrations below 60 cm^-1 counted as 60): 471.2 J/(mol K)
Rotational constants (GHz): 3.268, 0.282, 0.277

OCCCCCCCl, C6H13ClO:

Harmonic vibrations (cm^-1): 50, 54, 77, 124, 133, 165, 221, 242, 274, 377, 424, 516, 739, 757, 768, 819, 903, 921, 1000, 1048, 1054, 1086, 1095, 1111, 1131, 1159, 1228, 1248, 1265, 1294, 1309, 1324, 1336, 1342, 1358, 1401, 1419, 1457, 1482, 1493, 1496, 1504, 1517, 1528, 3000, 3011, 3021, 3029, 3045, 3046, 3049, 3071, 3083, 3089, 3097, 3144, 3860
Zero-point energy: 489 kJ/mol
Entropy at 298.15 K (vibrations below 60 cm^-1 counted as 60): 426.9 J/(mol K)
Rotational constants (GHz): 6.779, 0.399, 0.386